# Electron affinities of radicals (computed, gas phase, 298.15 K, ±2 kJ/mol)

radical: anion, electron affinity (kJ/mol)
COC1=CC=C(SC)[N]1: COc1ccc(SC)[n-]1, 170
CP(C)C1=CC=C(C2CO2)[N]1: CP(C)c1ccc(C2CO2)[n-]1, 230
[CH2]S(=O)(=O)c1ccc(B(O)O)[nH]1: [CH2-]S(=O)(=O)c1ccc(B(O)O)[nH]1, 238
COC1=CC=C([N+](=O)[O-])[N]1: COc1ccc([N+](=O)[O-])[n-]1, 280
CS(=O)(=O)C1=CC=C(B(O)O)[N]1: CS(=O)(=O)c1ccc(B(O)O)[n-]1, 341
CS(=O)(=O)c1ccc(B([O])O)[nH]1: CS(=O)(=O)c1ccc(B([O-])O)[nH]1, 368